Enthalpies of isomers (calculated, gas phase, 298.15 K)

C12H21NS (±0.2 kcal/mol):

isomer: enthalpy above the lowest of these (kcal/mol)
C1CC[C@H]2NC[C@@H]3SCCC[C@H]3[C@@H]2C1: 0.0
C1CC[C@H]2NC[C@@H]3SCCC[C@@H]3[C@@H]2C1: 2.1
C1CC[C@H]2NC[C@@H]3SCCC[C@@H]3[C@H]2C1: 2.5
C1CC[C@H]2NC[C@H]3SCCC[C@@H]3[C@H]2C1: 9.6

C4H7NOS (±0.17 kcal/mol):

S[C@H]1N[C@@H]1[C@H]1CO1: 0.0
S[C@H]1N[C@@H]1[C@@H]1CO1: 0.5
S[C@H]1N[C@H]1[C@H]1CO1: 1.2
S[C@H]1N[C@H]1[C@@H]1CO1: 2.4

C7H10O (±0.4 kcal/mol):

C#C[C@H](C)CC(C)=O: 0.0
C#CC[C@H](C)C(C)=O: 0.3
C#C[C@H](C)CCC=O: 6.1
CC(C)CC#CC=O: 6.3
OCC#CCC1CC1: 27.2
COCC#CC1CC1: 36.3

C9H14S (±0.5 kcal/mol):

CCc1cscc1C(C)C: 0.0
C1C[C@H]2[C@@H]3CSCC[C@]23C1: 15.0
C#C[C@H]1CCC[C@H](SC)C1: 35.3
CS[C@H]1C[C@@H]1/C=C/C1CC1: 53.9

C6H12O3S (±0.2 kcal/mol):

CC[C@H](O)/C=C/S(C)(=O)=O: 0.0
CC[C@H](O)/C=C\S(C)(=O)=O: 0.5

C5H7ClO3S (±0.2 kcal/mol):

CS(=O)(=O)CC(=O)/C=C/Cl: 0.0
CS(=O)(=O)CC(=O)/C=C\Cl: 2.8

C8H12BN5O5 (±0.3 kcal/mol):

C#COB(O)[C@H](N/C(=N\O)NN)c1ncoc1OC: 0.0
C#COB(O)[C@H](N/C(=N/O)NN)c1ncoc1OC: 0.9

C6H10N4O2S (±0.6 kcal/mol):

CC(C)(CC(N)=O)Sc1nnno1: 0.0
CSc1nc(/C(=N\O)N(C)C)no1: 42.6